**Reaction energies (calculated, isolated molecules, 298.15 K, machine-learned potential, ±0.7 kcal/mol)**

reaction: reaction enthalpy (kcal/mol)
CC(=O)NCOS(=O)(=O)O + C = CC + O=CNCOS(=O)(=O)O: 11.8
CC(=O)NCOS(=O)(=O)O + O = CC(=O)NCO + O=S(=O)(O)O: 7.2
CC(=O)NCOS(=O)(=O)O + O = CC(=O)O + NCOS(=O)(=O)O: 5.4
CC(=O)NCOS(=O)(=O)O + ClCl = CC(=O)NC(Cl)OS(=O)(=O)O + Cl: -26.6
CC(=O)Nc1cccc(NC(=O)CBr)c1 + ClCl = O=C(CCl)Nc1cccc(NC(=O)CBr)c1 + Cl: -26.8
CC(=O)Nc1cccc(NC(=O)CBr)c1 + O = CC(=O)O + Nc1cccc(NC(=O)CBr)c1: 1.4
CC(=O)Nc1cccc(NC(=O)CBr)c1 + ClCl = CC(=O)Nc1cc(NC(=O)CBr)ccc1Cl + Cl: -30.0
CC(=O)Nc1cccc(NC(=O)CBr)c1 + Cl = CC(=O)Nc1cccc(NC(=O)CCl)c1 + Br: 2.0
SC1CN(C2CC2)CCO1 + [H][H] = CC(C)N1CCOC(S)C1: -36.5
SC1CN(C2CC2)CCO1 + ClCl = SC1CN(C2CC2)CC(Cl)O1 + Cl: -31.8
SC1CN(C2CC2)CCO1 + [H][H] = CCCN1CCOC(S)C1: -34.4
SC1CN(C2CC2)CCO1 + ClCl = SC1CN(C2(Cl)CC2)CCO1 + Cl: -33.7
C#CCC(=C=O)CC(C)=O + [H][H] = C#CCC(=C=O)CC(C)O: -15.2
C#CCC(=C=O)CC(C)=O + C#N = C#CCC(=C=O)CC(C)(O)C#N: -11.5
C#CCC(=C=O)CC(C)=O + ClCl = C#CC(Cl)C(=C=O)CC(C)=O + Cl: -27.3
C#CCC(=C=O)CC(C)=O + ClCl = C#CCC(=C=O)C(Cl)C(C)=O + Cl: -26.1
O=[N+]([O-])N1CCC(Cc2ccccc2)CC1 + ClCl = O=[N+]([O-])N1CCC(C(Cl)c2ccccc2)CC1 + Cl: -31.1
O=[N+]([O-])N1CCC(Cc2ccccc2)CC1 + ClCl = O=[N+]([O-])N1CCC(Cc2ccccc2Cl)CC1 + Cl: -31.7
O=[N+]([O-])N1CCC(Cc2ccccc2)CC1 + O[N+](=O)[O-] = O=[N+]([O-])c1ccc(CC2CCN([N+](=O)[O-])CC2)cc1 + O: -32.0
O=[N+]([O-])N1CCC(Cc2ccccc2)CC1 + O[N+](=O)[O-] = O=[N+]([O-])c1cccc(CC2CCN([N+](=O)[O-])CC2)c1 + O: -32.5
CS(=O)(=O)C1CC2NCCC2CN1 + ClCl = CS(=O)(=O)C1CC2NCC(Cl)C2CN1 + Cl: -28.7
CS(=O)(=O)C1CC2NCCC2CN1 + ClCl = CS(=O)(=O)C1CC2NCCC2C(Cl)N1 + Cl: -32.6